# Tautomeric equilibria (computed, gas phase, 298.15 K, machine-learned potential, ±2 kJ/mol)

| tautomer A | tautomer B | ΔH (A to B) (kJ/mol) | ΔG (A to B) (kJ/mol) |
| --- | --- | --- | --- |
| C#CC(C)CC=O | C#CC(C)C=CO | 34.0 | 35.6 |
| CSC(C(N)=O)c1ccccc1 | CSC(=C(N)O)c1ccccc1 | 54.4 | 56.4 |
| CSC(C(N)=O)c1ccccc1 | CSC(C(=N)O)c1ccccc1 | 52.0 | 52.6 |
| NCc1cc(N)oc1C(F)(F)F | N=C1CC(CN)=C(C(F)(F)F)O1 | 19.9 | 20.8 |
| NC(=O)c1nccc(C2CC2)n1 | N=C(O)c1nccc(C2CC2)n1 | 45.5 | 48.3 |